# Computed conformers (isolated molecules, atoms numbered as in the SMILES, hydrogens last, ±0.4 kJ/mol)

## COc1[nH]c(C(F)(F)F)nc1[C@](C)(CC=O)CC(C)C

{"conformer": "1", "shape": "C1-O2-C3-N4 69°; N4-C5-C6-F7 -112°; N10-C11-C12-C13 -1°; C11-C12-C14-C15 50°; C12-C14-C15-O16 -122°", "energy_above_the_lowest_kj_per_mol": 0.00}
{"conformer": "2", "shape": "C1-O2-C3-N4 -83°; N4-C5-C6-F7 -129°; N10-C11-C12-C13 172°; C11-C12-C14-C15 60°; C12-C14-C15-O16 108°", "energy_above_the_lowest_kj_per_mol": 5.95}
{"conformer": "3", "shape": "C1-O2-C3-N4 -51°; N4-C5-C6-F7 -134°; N10-C11-C12-C13 -146°; C11-C12-C14-C15 64°; C12-C14-C15-O16 -100°", "energy_above_the_lowest_kj_per_mol": 7.18}
{"conformer": "4", "shape": "C1-O2-C3-N4 -89°; N4-C5-C6-F7 -111°; N10-C11-C12-C13 -170°; C11-C12-C14-C15 174°; C12-C14-C15-O16 -105°", "energy_above_the_lowest_kj_per_mol": 8.95}
{"conformer": "5", "shape": "C1-O2-C3-N4 13°; N4-C5-C6-F7 -4°; N10-C11-C12-C13 -163°; C11-C12-C14-C15 -67°; C12-C14-C15-O16 -120°", "energy_above_the_lowest_kj_per_mol": 13.52}

## COc1[nH]c(C)cc1Oc1cc(C(C)(C)CC(F)(F)F)nnc1Cl

{"conformer": "1", "shape": "C1-O2-C3-N4 168°; C7-C8-O9-C10 -85°; C8-O9-C10-C11 1°; C11-C12-C13-C14 117°; C12-C13-C16-C17 71°", "energy_above_the_lowest_kj_per_mol": 0.00}
{"conformer": "2", "shape": "C1-O2-C3-N4 166°; C7-C8-O9-C10 -85°; C8-O9-C10-C11 2°; C11-C12-C13-C14 -1°; C12-C13-C16-C17 71°", "energy_above_the_lowest_kj_per_mol": 0.02}
{"conformer": "3", "shape": "C1-O2-C3-N4 165°; C7-C8-O9-C10 -84°; C8-O9-C10-C11 1°; C11-C12-C13-C14 -177°; C12-C13-C16-C17 -65°", "energy_above_the_lowest_kj_per_mol": 7.23}
{"conformer": "4", "shape": "C1-O2-C3-N4 -159°; C7-C8-O9-C10 -101°; C8-O9-C10-C11 -2°; C11-C12-C13-C14 -178°; C12-C13-C16-C17 -63°", "energy_above_the_lowest_kj_per_mol": 8.14}

## COc1[nH]c(CN)c(C(C)C)c1C=O

{"conformer": "1", "shape": "C1-O2-C3-N4 1°; N4-C5-C6-N7 39°; C5-C6-N7-H21 72°; C5-C8-C9-C10 -116°; C8-C12-C13-O14 0°", "energy_above_the_lowest_kj_per_mol": 0.00}
{"conformer": "2", "shape": "C1-O2-C3-N4 95°; N4-C5-C6-N7 37°; C5-C6-N7-H21 71°; C5-C8-C9-C10 -116°; C8-C12-C13-O14 -3°", "energy_above_the_lowest_kj_per_mol": 1.41}
{"conformer": "3", "shape": "C1-O2-C3-N4 -125°; N4-C5-C6-N7 -39°; C5-C6-N7-H21 173°; C5-C8-C9-C10 -115°; C8-C12-C13-O14 -176°", "energy_above_the_lowest_kj_per_mol": 4.25}
{"conformer": "4", "shape": "C1-O2-C3-N4 -95°; N4-C5-C6-N7 -35°; C5-C6-N7-H21 -72°; C5-C8-C9-C10 56°; C8-C12-C13-O14 1°", "energy_above_the_lowest_kj_per_mol": 6.12}
{"conformer": "5", "shape": "C1-O2-C3-N4 1°; N4-C5-C6-N7 -89°; C5-C6-N7-H21 56°; C5-C8-C9-C10 -117°; C8-C12-C13-O14 0°", "energy_above_the_lowest_kj_per_mol": 12.51}

## COc1[nH]c(N)cc1C(F)F

{"conformer": "1", "shape": "C1-O2-C3-N4 174°; N4-C5-N6-H16 117°; C7-C8-C9-F10 -119°", "energy_above_the_lowest_kj_per_mol": 0.00}
{"conformer": "2", "shape": "C1-O2-C3-N4 -98°; N4-C5-N6-H16 95°; C7-C8-C9-F10 77°", "energy_above_the_lowest_kj_per_mol": 0.43}
{"conformer": "3", "shape": "C1-O2-C3-N4 -172°; N4-C5-N6-H16 -127°; C7-C8-C9-F10 18°", "energy_above_the_lowest_kj_per_mol": 3.13}
{"conformer": "4", "shape": "C1-O2-C3-N4 -11°; N4-C5-N6-H16 -117°; C7-C8-C9-F10 -59°", "energy_above_the_lowest_kj_per_mol": 4.94}

## COc1[nH]c(NC(=O)CC(=O)O)cc1C#N

{"conformer": "1", "shape": "C1-O2-C3-N4 180°; N4-C5-N6-C7 -1°; C5-N6-C7-O8 1°; N6-C7-C9-C10 3°; C7-C9-C10-O11 -2°; hydrogen bond N4-H···O8 2.02 Å; hydrogen bond N6-H···O11 1.88 Å", "energy_above_the_lowest_kj_per_mol": 0.00}
{"conformer": "2", "shape": "C1-O2-C3-N4 0°; N4-C5-N6-C7 0°; C5-N6-C7-O8 0°; N6-C7-C9-C10 0°; C7-C9-C10-O11 0°; hydrogen bond N4-H···O8 1.96 Å; hydrogen bond N6-H···O11 1.88 Å", "energy_above_the_lowest_kj_per_mol": 10.92}
{"conformer": "3", "shape": "C1-O2-C3-N4 179°; N4-C5-N6-C7 -2°; C5-N6-C7-O8 -1°; N6-C7-C9-C10 -45°; C7-C9-C10-O11 -110°; hydrogen bond N4-H···O8 2.03 Å", "energy_above_the_lowest_kj_per_mol": 12.33}
{"conformer": "4", "shape": "C1-O2-C3-N4 -178°; N4-C5-N6-C7 -2°; C5-N6-C7-O8 1°; N6-C7-C9-C10 -140°; C7-C9-C10-O11 149°; hydrogen bond N4-H···O8 2.05 Å; hydrogen bond O12-H···O8 1.77 Å", "energy_above_the_lowest_kj_per_mol": 12.34}
{"conformer": "5", "shape": "C1-O2-C3-N4 -179°; N4-C5-N6-C7 3°; C5-N6-C7-O8 -1°; N6-C7-C9-C10 133°; C7-C9-C10-O11 123°; hydrogen bond N4-H···O8 2.02 Å", "energy_above_the_lowest_kj_per_mol": 18.78}

## COc1[nH]c(NO)c(N(C)C)c1C#Cc1nnco1

{"conformer": "1", "shape": "C1-O2-C3-N4 -179°; N4-C5-N6-O7 -78°; C5-N6-O7-H25 135°; C5-C8-N9-C10 -113°", "energy_above_the_lowest_kj_per_mol": 0.00}
{"conformer": "2", "shape": "C1-O2-C3-N4 -176°; N4-C5-N6-O7 77°; C5-N6-O7-H25 -136°; C5-C8-N9-C10 -118°", "energy_above_the_lowest_kj_per_mol": 1.37}
{"conformer": "3", "shape": "C1-O2-C3-N4 -179°; N4-C5-N6-O7 -93°; C5-N6-O7-H25 126°; C5-C8-N9-C10 -13°", "energy_above_the_lowest_kj_per_mol": 5.11}